Conformers, computed (isolated molecules, atoms numbered as in the SMILES, hydrogens last, ±0.1 kcal/mol)

O=C(CF)CCC(=O)C(=O)O:

conformer	shape	energy above the lowest (kcal/mol)
1	O1-C2-C3-F4 -174°; O1-C2-C5-C6 -3°; C2-C5-C6-C7 -67°; C5-C6-C7-O8 -13°; C6-C7-C9-O10 1°; hydrogen bond O11-H···O8 2.03 Å	0.00
2	O1-C2-C3-F4 178°; O1-C2-C5-C6 -1°; C2-C5-C6-C7 177°; C5-C6-C7-O8 -2°; C6-C7-C9-O10 -1°; hydrogen bond O11-H···O8 2.02 Å	1.59
3	O1-C2-C3-F4 -176°; O1-C2-C5-C6 2°; C2-C5-C6-C7 -176°; C5-C6-C7-O8 -107°; C6-C7-C9-O10 0°; hydrogen bond O11-H···O8 2.02 Å	1.99
4	O1-C2-C3-F4 -171°; O1-C2-C5-C6 -9°; C2-C5-C6-C7 -67°; C5-C6-C7-O8 -9°; C6-C7-C9-O10 6°	2.52
5	O1-C2-C3-F4 -165°; O1-C2-C5-C6 -26°; C2-C5-C6-C7 -96°; C5-C6-C7-O8 -140°; C6-C7-C9-O10 -2°; hydrogen bond O11-H···O8 1.98 Å	2.61

C[Si](C)(C)c1ncccc1Cc1ccccc1:

conformer	shape	energy above the lowest (kcal/mol)
1	C1-Si2-C5-N6 -26°; C9-C10-C11-C12 -106°; C10-C11-C12-C13 -149°	0.00
2	C1-Si2-C5-N6 168°; C9-C10-C11-C12 102°; C10-C11-C12-C13 -9°	0.12
3	C1-Si2-C5-N6 -113°; C9-C10-C11-C12 -74°; C10-C11-C12-C13 -22°	0.60
4	C1-Si2-C5-N6 -119°; C9-C10-C11-C12 57°; C10-C11-C12-C13 -124°	0.64
5	C1-Si2-C5-N6 -3°; C9-C10-C11-C12 -47°; C10-C11-C12-C13 118°	0.71

Nc1ccccc1Nc1ccc2ncsc2n1:

conformer	shape	energy above the lowest (kcal/mol)
1	H18-N1-C2-C3 -28°; C6-C7-N8-C9 -99°; C7-N8-C9-C10 -21°	0.00
2	H18-N1-C2-C3 151°; C6-C7-N8-C9 -32°; C7-N8-C9-C10 -30°	0.46
3	H18-N1-C2-C3 155°; C6-C7-N8-C9 -40°; C7-N8-C9-C10 -29°	0.47
4	H18-N1-C2-C3 156°; C6-C7-N8-C9 -100°; C7-N8-C9-C10 24°	0.97
5	H18-N1-C2-C3 -3°; C6-C7-N8-C9 19°; C7-N8-C9-C10 -171°	1.69

C=C[C@H](OC#N)c1ccc(OC)cc1:

conformer	shape	energy above the lowest (kcal/mol)
1	C1-C2-C3-O4 3°; C2-C3-O4-C5 173°; C2-C3-C7-C8 41°; C9-C10-O11-C12 179°	0.00
2	C1-C2-C3-O4 -1°; C2-C3-O4-C5 -75°; C2-C3-C7-C8 37°; C9-C10-O11-C12 1°	0.40
3	C1-C2-C3-O4 135°; C2-C3-O4-C5 173°; C2-C3-C7-C8 66°; C9-C10-O11-C12 2°	0.45
4	C1-C2-C3-O4 -1°; C2-C3-O4-C5 -76°; C2-C3-C7-C8 -146°; C9-C10-O11-C12 -1°	0.65
5	C1-C2-C3-O4 -115°; C2-C3-O4-C5 -64°; C2-C3-C7-C8 -143°; C9-C10-O11-C12 -178°	0.78

O=P(O)(O)Oc1cccc(CCO)c1:

conformer	shape	energy above the lowest (kcal/mol)
1	O1-P2-O3-H15 -19°; O1-P2-O4-H16 -12°; O1-P2-O5-C6 -62°; P2-O5-C6-C7 57°; C9-C10-C11-C12 -93°	0.00
2	O1-P2-O3-H15 14°; O1-P2-O4-H16 18°; O1-P2-O5-C6 61°; P2-O5-C6-C7 -57°; C9-C10-C11-C12 -86°	0.13
3	O1-P2-O3-H15 -15°; O1-P2-O4-H16 -175°; O1-P2-O5-C6 -57°; P2-O5-C6-C7 -123°; C9-C10-C11-C12 96°	0.59
4	O1-P2-O3-H15 -13°; O1-P2-O4-H16 -176°; O1-P2-O5-C6 -58°; P2-O5-C6-C7 -127°; C9-C10-C11-C12 -94°	0.71
5	O1-P2-O3-H15 -17°; O1-P2-O4-H16 -14°; O1-P2-O5-C6 -61°; P2-O5-C6-C7 -126°; C9-C10-C11-C12 -95°	1.09

FC(F)(F)[C@H]1C[C@H]2CC[C@H](S)C[C@@H]2C1:

conformer	shape	energy above the lowest (kcal/mol)
1	F1-C2-C5-C6 177°; C9-C10-S11-H24 -63°; C6 on C7 equatorial; S11 on C10 equatorial; C14 on C13 equatorial	0.00
2	F1-C2-C5-C6 57°; C9-C10-S11-H24 58°; C6 on C7 equatorial; S11 on C10 equatorial; C14 on C13 equatorial	0.17
3	F1-C2-C5-C6 -63°; C9-C10-S11-H24 54°	6.54
4	F1-C2-C5-C6 -63°; C9-C10-S11-H24 177°	6.91
5	F1-C2-C5-C6 57°; C9-C10-S11-H24 -66°	7.28